One bond to hydrogen stretched or pressed, computed positions (Å) and forces (eV/Å, ±0.009). Atoms in the order of the SMILES, hydrogens last

molecule	bond	relaxed length (Å)	length (Å)	force on H, away from its neighbour (eV/Å)	energy above the relaxed shape (eV)
C=CCC(=S)OC[N+](=O)[O-]	C2–H13	1.082	1.299	-4.145	0.547
CO/C(CC#N)=N/CCC(C)=O	C11–H22	1.091	1.004	3.695	0.148
FC(F)C#CCS	C6–H10	1.087	1.304	-3.919	0.525
C/N=C(\CCl)[Si](C)(C)C	C8–H20	1.090	1.003	3.717	0.149
COC/C(=N/CCl)OC	C6–H16	1.087	1.304	-3.913	0.525
C=CC/C=C\[C@@H]1C[C@H]1C#N	C5–H17	1.085	1.193	-2.695	0.161
CC(=O)NCOC(=O)Cc1ccc(F)cc1	C5–H21	1.085	0.998	3.801	0.151

**C=CCC(=S)OC[N+](=O)[O-]**

atom	x (Å)	y (Å)	z (Å)	Fx (eV/Å)	Fy (eV/Å)	Fz (eV/Å)
C1	1.072	-2.585	-1.181	0.204	0.201	-0.050
C2	0.610	-1.338	-1.211	2.291	2.800	-0.617
C3	-0.836	-0.994	-0.982	0.097	0.197	-0.031
C4	-0.969	-0.073	0.196	0.030	0.051	-0.010
S5	-1.464	-0.491	1.679	-0.005	-0.007	0.004
O6	-0.567	1.172	-0.175	-0.025	-0.028	-0.001
C7	-0.496	2.153	0.799	-0.002	-0.042	0.033
N8	0.776	2.026	1.609	-0.034	0.028	0.004
O9	0.874	2.840	2.510	0.005	-0.006	0.004
O10	1.581	1.173	1.305	0.024	-0.016	0.000
H11	2.118	-2.797	-1.346	-0.010	-0.014	0.000
H12	0.416	-3.423	-0.989	-0.048	0.014	0.010
H13	1.415	-0.341	-1.422	-2.572	-3.178	0.681
H14	-1.417	-1.892	-0.793	0.041	-0.028	-0.006
H15	-1.239	-0.477	-1.857	0.000	-0.010	0.005
H16	-1.306	2.101	1.520	0.004	0.004	-0.001
H17	-0.434	3.114	0.304	0.002	0.035	-0.024

**CO/C(CC#N)=N/CCC(C)=O**

atom	x (Å)	y (Å)	z (Å)	Fx (eV/Å)	Fy (eV/Å)	Fz (eV/Å)
C1	-2.077	0.913	-2.271	-0.013	0.023	0.007
O2	-0.674	1.173	-2.270	0.000	0.004	-0.014
C3	0.062	0.369	-1.482	-0.006	-0.015	0.002
C4	1.527	0.742	-1.590	0.001	-0.019	-0.001
C5	2.294	-0.287	-2.289	0.028	-0.036	-0.028
N6	2.894	-1.113	-2.833	-0.026	0.036	0.025
N7	-0.471	-0.536	-0.780	0.002	0.012	-0.002
C8	0.355	-1.382	0.061	0.001	-0.002	0.014
C9	-0.086	-1.235	1.506	0.021	0.003	-0.015
C10	0.276	0.109	2.100	0.080	0.012	0.023
C11	-0.440	0.500	3.363	3.334	-0.677	0.762
O12	1.106	0.830	1.587	-0.005	-0.012	-0.011
H13	-2.503	1.634	-2.960	0.011	-0.013	0.011
H14	-2.273	-0.104	-2.601	0.000	-0.005	-0.001
H15	-2.487	1.043	-1.272	0.001	-0.002	-0.009
H16	1.933	0.876	-0.588	-0.005	0.008	0.002
H17	1.609	1.678	-2.135	0.000	0.011	0.003
H18	0.201	-2.414	-0.254	0.003	-0.002	-0.003
H19	1.424	-1.174	-0.012	0.000	-0.003	-0.004
H20	0.390	-1.998	2.130	-0.002	0.007	0.001
H21	-1.163	-1.388	1.591	-0.025	-0.003	0.005
H22	-1.403	0.685	3.146	-3.542	0.687	-0.795
H23	-0.425	-0.321	4.080	0.071	-0.003	0.010
H24	0.014	1.386	3.793	0.068	-0.011	0.017

**FC(F)C#CCS**

atom	x (Å)	y (Å)	z (Å)	Fx (eV/Å)	Fy (eV/Å)	Fz (eV/Å)
F1	1.352	-2.756	-0.699	0.005	-0.003	-0.005
C2	0.168	-2.258	-0.264	0.009	0.023	-0.019
F3	-0.079	-2.810	0.949	-0.010	-0.009	0.018
C4	0.235	-0.804	-0.157	-0.005	-0.067	-0.007
C5	0.252	0.399	-0.105	0.083	0.249	0.159
C6	0.268	1.850	-0.008	1.717	0.974	2.805
S7	-1.398	2.577	0.081	0.143	-0.054	0.051
H8	-0.609	-2.589	-0.950	-0.004	-0.002	0.003
H9	0.720	2.280	-0.900	0.115	0.064	0.141
H10	0.974	2.229	1.021	-2.041	-1.180	-3.132
H11	-1.763	1.947	1.202	-0.011	0.003	-0.014

**C/N=C(\CCl)[Si](C)(C)C**

atom	x (Å)	y (Å)	z (Å)	Fx (eV/Å)	Fy (eV/Å)	Fz (eV/Å)
C1	0.260	2.568	-1.758	0.024	0.011	-0.022
N2	-0.279	1.336	-1.191	-0.008	-0.006	0.011
C3	0.419	0.638	-0.375	0.001	0.001	-0.013
C4	1.831	0.981	0.043	0.011	-0.004	0.002
Cl5	1.797	1.693	1.690	-0.007	0.003	0.010
Si6	-0.472	-0.869	0.362	-0.048	-0.033	-0.031
C7	0.797	-1.984	1.162	-0.008	0.018	0.020
C8	-1.690	-0.254	1.630	-1.673	-1.653	-2.623
C9	-1.346	-1.747	-1.027	-0.009	-0.004	-0.022
H10	0.809	3.169	-1.031	-0.009	-0.007	-0.007
H11	0.923	2.337	-2.594	-0.013	0.005	0.016
H12	-0.566	3.158	-2.144	0.005	-0.006	0.009
H13	2.316	1.703	-0.605	0.005	0.007	-0.005
H14	2.444	0.087	0.115	-0.005	-0.003	-0.004
H15	1.508	-2.375	0.433	0.010	-0.005	-0.010
H16	0.308	-2.838	1.633	0.001	-0.007	-0.003
H17	1.358	-1.457	1.936	-0.001	-0.001	0.000
H18	-2.262	-1.079	2.056	-0.023	-0.026	-0.059
H19	-2.390	0.445	1.171	-0.015	-0.053	-0.049
H20	-1.220	0.222	2.378	1.747	1.762	2.768
H21	-1.996	-1.050	-1.557	0.010	-0.009	0.013
H22	-1.955	-2.569	-0.648	0.004	0.006	0.003
H23	-0.636	-2.157	-1.746	0.000	0.003	-0.004

**COC/C(=N/CCl)OC**

atom	x (Å)	y (Å)	z (Å)	Fx (eV/Å)	Fy (eV/Å)	Fz (eV/Å)
C1	1.189	1.843	0.988	-0.027	0.004	0.001
O2	1.154	0.519	1.498	0.001	-0.006	-0.017
C3	1.285	-0.446	0.477	0.002	0.002	0.003
C4	0.097	-0.451	-0.453	-0.046	-0.009	0.138
N5	0.262	-0.107	-1.668	-0.309	-0.125	-0.142
C6	-0.905	-0.109	-2.506	-2.080	-2.548	0.743
Cl7	-1.873	1.387	-2.258	0.034	-0.131	0.009
O8	-1.120	-0.752	0.033	0.053	0.009	0.003
C9	-1.230	-1.329	1.339	0.023	0.007	-0.018
H10	0.344	2.041	0.324	0.016	-0.001	0.010
H11	1.141	2.506	1.846	0.002	0.000	0.000
H12	2.116	2.019	0.438	0.001	0.001	-0.003
H13	2.167	-0.258	-0.139	0.001	0.001	-0.002
H14	1.394	-1.408	0.975	0.004	0.004	-0.008
H15	-0.601	-0.089	-3.546	-0.126	-0.153	0.048
H16	-1.713	-1.105	-2.268	2.456	2.946	-0.780
H17	-0.784	-2.322	1.354	-0.002	-0.004	0.005
H18	-0.764	-0.692	2.084	0.005	0.004	0.011
H19	-2.295	-1.410	1.526	-0.007	0.000	0.000

**C=CC/C=C\[C@@H]1C[C@H]1C#N**

atom	x (Å)	y (Å)	z (Å)	Fx (eV/Å)	Fy (eV/Å)	Fz (eV/Å)
C1	-0.289	-2.568	-1.366	0.021	0.013	0.003
C2	-0.768	-2.601	-0.124	-0.022	-0.009	-0.004
C3	-0.252	-1.789	1.036	-0.023	-0.013	-0.004
C4	1.033	-1.068	0.763	0.143	0.063	-0.021
C5	1.144	0.184	0.312	2.240	0.899	-0.353
C6	0.019	1.077	-0.019	0.099	0.074	-0.044
C7	0.194	2.099	-1.104	0.033	0.001	0.010
C8	0.152	2.551	0.333	-0.021	0.020	-0.003
C9	-1.015	3.246	0.805	0.022	-0.010	-0.006
N10	-1.966	3.792	1.174	-0.005	-0.003	0.003
H11	-0.725	-3.178	-2.144	-0.005	-0.003	-0.002
H12	0.545	-1.933	-1.630	-0.007	-0.008	-0.006
H13	-1.609	-3.249	0.100	0.013	0.013	0.006
H14	-0.110	-2.459	1.887	0.008	0.012	-0.001
H15	-1.030	-1.088	1.345	-0.009	0.008	0.000
H16	1.946	-1.629	0.922	-0.002	-0.012	0.003
H17	2.233	0.637	0.133	-2.465	-1.013	0.402
H18	-0.977	0.672	0.083	0.017	-0.024	0.007
H19	-0.659	2.335	-1.718	-0.017	0.001	-0.010
H20	1.155	2.147	-1.595	-0.025	-0.006	0.014
H21	1.080	2.860	0.790	0.002	-0.007	0.003

**CC(=O)NCOC(=O)Cc1ccc(F)cc1**

atom	x (Å)	y (Å)	z (Å)	Fx (eV/Å)	Fy (eV/Å)	Fz (eV/Å)
C1	2.326	-1.382	1.058	0.029	-0.020	0.007
C2	1.111	-1.065	1.889	-0.010	0.013	0.010
O3	0.278	-1.895	2.189	0.008	0.004	-0.003
N4	1.000	0.250	2.276	0.001	-0.091	-0.016
C5	-0.224	0.731	2.819	-0.497	-3.210	-1.578
O6	-1.237	0.876	1.802	-0.079	-0.015	-0.079
C7	-0.957	1.802	0.870	0.008	-0.016	0.030
O8	-0.052	2.594	0.963	-0.011	-0.007	0.011
C9	-1.840	1.629	-0.338	0.009	0.013	-0.004
C10	-1.185	0.598	-1.231	0.021	0.001	-0.032
C11	-0.532	0.991	-2.398	-0.015	0.006	0.025
C12	0.126	0.061	-3.196	0.006	0.013	-0.019
C13	0.124	-1.263	-2.802	0.008	-0.024	-0.005
F14	0.762	-2.168	-3.564	-0.011	0.018	0.012
C15	-0.507	-1.689	-1.647	0.003	0.004	-0.008
C16	-1.163	-0.748	-0.863	-0.008	0.004	0.013
H17	2.060	-1.265	0.007	-0.004	0.003	-0.006
H18	2.609	-2.416	1.229	-0.006	0.017	-0.006
H19	3.163	-0.724	1.281	-0.012	-0.004	-0.002
H20	1.598	0.928	1.836	-0.001	0.011	0.000
H21	-0.072	1.613	3.260	0.566	3.367	1.671
H22	-0.633	-0.002	3.502	0.002	-0.053	-0.024
H23	-1.917	2.584	-0.849	-0.002	0.002	-0.005
H24	-2.828	1.297	-0.024	-0.007	-0.003	0.005
H25	-0.533	2.034	-2.685	0.004	-0.013	0.001
H26	0.633	0.352	-4.104	-0.004	-0.006	0.003
H27	-0.480	-2.732	-1.369	0.002	-0.012	0.004
H28	-1.640	-1.064	0.055	0.000	0.001	-0.006